Calculated binding of pairs of molecules (gas phase, best geometry found, against the relaxed molecules far apart, ±0.1 kcal/mol)

{"pair": "C/C(O)=C/N with Cc1ccccc1 (toluene)", "energy_gained_on_contact_kcal_per_mol": 5.5}
{"pair": "C=CC[C@@H]1C=N1 with CNC(C)=O (N-methylacetamide)", "energy_gained_on_contact_kcal_per_mol": 7.0}
{"pair": "C=CCOC=C with CN (methylamine)", "energy_gained_on_contact_kcal_per_mol": 3.9}
{"pair": "CS/C=C/C[SiH3] with c1cc[nH]c1 (pyrrole)", "energy_gained_on_contact_kcal_per_mol": 6.1}
{"pair": "C/N=C/COC with O (water)", "energy_gained_on_contact_kcal_per_mol": 7.6}
{"pair": "C=CN(C)CS with Clc1ccccc1 (chlorobenzene)", "energy_gained_on_contact_kcal_per_mol": 4.4}
{"pair": "C=C(O)CCF with F (hydrogen fluoride)", "energy_gained_on_contact_kcal_per_mol": 7.2}
{"pair": "C#CB(O)O with O=c1cccc[nH]1 (2-pyridone)", "energy_gained_on_contact_kcal_per_mol": 13.0}
{"pair": "NCC[C@@H]1CO1 with c1ccsc1 (thiophene)", "energy_gained_on_contact_kcal_per_mol": 4.1}
{"pair": "NC(N)=[NH2+] (guanidinium) with [SiH4]", "energy_gained_on_contact_kcal_per_mol": 4.9}
{"pair": "NC(=S)CC=O with ClC(Cl)Cl (chloroform)", "energy_gained_on_contact_kcal_per_mol": 5.7}
{"pair": "C#CCC(=C)C with CNC (dimethylamine)", "energy_gained_on_contact_kcal_per_mol": 4.2}

25
C=CC[C@@H]1C=N1 and CNC(C)=O, energy gained on contact 7.0 kcal/mol
C 3.0735 0.8853 0.2894
C 1.7940 0.7537 -0.0558
C 1.1993 1.3414 -1.3006
C 0.6406 0.2767 -2.2093
C -0.5463 0.4724 -3.0151
N -0.8188 -0.1783 -1.9760
H 3.4610 0.4384 1.1931
H 3.7639 1.4504 -0.3238
H 1.1248 0.1773 0.5741
H 0.3931 2.0332 -1.0442
H 1.9625 1.9124 -1.8346
H 1.3188 -0.5279 -2.4687
H -1.0588 0.8686 -3.8777
C -1.0026 -2.6699 1.1700
N -1.2744 -1.2827 0.8684
C -1.4609 -0.3890 1.8646
C -1.7180 1.0336 1.4264
O -1.4119 -0.7050 3.0437
H -1.8685 -3.1523 1.6215
H -0.7473 -3.1825 0.2468
H -0.1740 -2.7497 1.8711
H -1.3086 -0.9774 -0.0907
H -0.9108 1.6617 1.7994
H -2.6437 1.3753 1.8831
H -1.7867 1.1343 0.3450

21
C=CCOC=C and CN, energy gained on contact 3.9 kcal/mol
C -1.1650 -2.1296 1.0582
C -0.0809 -1.9636 0.3047
C 0.0543 -0.9784 -0.8060
O -1.1650 -0.2758 -0.9727
C -1.1577 0.6903 -1.9189
C -0.1404 1.0674 -2.6952
H -1.1803 -2.8638 1.8500
H -2.0550 -1.5418 0.8906
H 0.8046 -2.5624 0.4826
H 0.3099 -1.4898 -1.7404
H 0.8616 -0.2795 -0.5681
H -2.1296 1.1580 -1.9855
H -0.3082 1.8617 -3.4044
H 0.8402 0.6229 -2.6490
C 0.4870 1.5702 1.5781
N 1.6373 0.6685 1.6529
H -0.3662 1.0247 1.1794
H 0.1931 2.0099 2.5350
H 0.7103 2.3783 0.8841
H 1.4216 -0.1112 2.2599
H 2.4282 1.1440 2.0648